Calculated forces (±0.9 kJ/mol/Å), one bond to hydrogen stretched or pressed. Atoms in the order of the SMILES, hydrogens last

molecule	bond	relaxed length (Å)	length (Å)	force on H, away from its neighbour (kJ/mol/Å)	energy above the relaxed shape (kJ/mol)
CN(C)CC[C@H](Cl)Oc1ccccc1	C1–H15	1.088	0.958	619.5	35.6
COCC(=O)Cc1ccc(Cl)cc1	C1–H16	1.085	0.955	626.5	35.8
CC(=O)O[C@H](CF)Cc1ccco1	C11–H23	1.076	1.291	-421.5	55.3